## Bond dissociation enthalpies, computed (isolated molecules, 298.15 K, ±2 kJ/mol)

### Cc1cncc(Cl)c1

bond: radicals formed, bond dissociation enthalpy (kJ/mol)
C-H: [CH2]c1cncc(Cl)c1 + [H] (hydrogen atom), 377
C-Cl: Cc1c[c]cnc1 + [Cl] (chlorine atom), 403
C-C: [CH3] (methyl radical) + Clc1c[c]cnc1, 436
C-H: Cc1[c]ncc(Cl)c1 + [H] (hydrogen atom), 450
C-H: Cc1cn[c]c(Cl)c1 + [H] (hydrogen atom), 454
C-H: Cc1[c]c(Cl)cnc1 + [H] (hydrogen atom), 475

### Cc1cncc(N(C)C)c1

C-N: C[N]c1cncc(C)c1 + [CH3] (methyl radical), 292
C-H: [CH2]c1cncc(N(C)C)c1 + [H] (hydrogen atom), 376
C-H: [CH2]N(C)c1cncc(C)c1 + [H] (hydrogen atom), 377
C-N: Cc1c[c]cnc1 + C[N]C, 395
C-C: [CH3] (methyl radical) + CN(C)c1c[c]cnc1, 432
C-H: Cc1cn[c]c(N(C)C)c1 + [H] (hydrogen atom), 437
C-H: Cc1[c]ncc(N(C)C)c1 + [H] (hydrogen atom), 451
C-H: Cc1[c]c(N(C)C)cnc1 + [H] (hydrogen atom), 463

### Cc1cncc(N)c1

C-H: [CH2]c1cncc(N)c1 + [H] (hydrogen atom), 376
N-H: Cc1cncc([NH])c1 + [H] (hydrogen atom), 381
C-C: [CH3] (methyl radical) + Nc1c[c]cnc1, 433
C-N: Cc1c[c]cnc1 + [NH2] (amino radical), 435
C-H: Cc1cn[c]c(N)c1 + [H] (hydrogen atom), 445
C-H: Cc1[c]ncc(N)c1 + [H] (hydrogen atom), 451
C-H: Cc1[c]c(N)cnc1 + [H] (hydrogen atom), 471

### Cc1cncc(S(C)(=O)=O)c1

C-S: Cc1cncc([S](=O)=O)c1 + [CH3] (methyl radical), 301
C-S: Cc1c[c]cnc1 + C[S](=O)=O, 343
C-H: [CH2]c1cncc(S(C)(=O)=O)c1 + [H] (hydrogen atom), 378
C-H: [CH2]S(=O)(=O)c1cncc(C)c1 + [H] (hydrogen atom), 437
C-C: [CH3] (methyl radical) + CS(=O)(=O)c1c[c]cnc1, 439
C-H: Cc1[c]ncc(S(C)(=O)=O)c1 + [H] (hydrogen atom), 449
C-H: Cc1cn[c]c(S(C)(=O)=O)c1 + [H] (hydrogen atom), 454
C-H: Cc1[c]c(S(C)(=O)=O)cnc1 + [H] (hydrogen atom), 475

### Cc1cncc(S)c1

S-H: Cc1cncc([S])c1 + [H] (hydrogen atom), 337
C-S: Cc1c[c]cnc1 + [SH] (sulfanyl radical), 367
C-H: [CH2]c1cncc(S)c1 + [H] (hydrogen atom), 377
C-C: [CH3] (methyl radical) + Sc1c[c]cnc1, 435
C-H: Cc1cn[c]c(S)c1 + [H] (hydrogen atom), 448
C-H: Cc1[c]ncc(S)c1 + [H] (hydrogen atom), 450
C-H: Cc1[c]c(S)cnc1 + [H] (hydrogen atom), 470

### Cc1cncc([N+](=O)[O-])c1

C-N: Cc1c[c]cnc1 + O=[N+][O-], 301
C-H: [CH2]c1cncc([N+](=O)[O-])c1 + [H] (hydrogen atom), 378
C-C: [CH3] (methyl radical) + O=[N+]([O-])c1c[c]cnc1, 440
C-H: Cc1[c]ncc([N+](=O)[O-])c1 + [H] (hydrogen atom), 451
C-H: Cc1cn[c]c([N+](=O)[O-])c1 + [H] (hydrogen atom), 458
C-H: Cc1[c]c([N+](=O)[O-])cnc1 + [H] (hydrogen atom), 481